Reaction energies, computed (gas phase, 298.15 K, from a machine-learned potential, ±3 kJ/mol)

reaction: type, reaction enthalpy (kJ/mol)
- C=CCC1NC(=O)C1CCl = C#CCC1NC(=O)C1CCl + [H][H] (hydrogen): reverse of the hydrogenation of the C#C bond to C=C, 169.7
- C#C (acetylene) + CCC1NC(=O)C1CCl = C#CCC1NC(=O)C1CCl + C (methane): reverse of the exchange of groups with methane, -28.0